Isomers (calculated, isolated molecules, 298.15 K)

C15H22N2O4 (±1.3 kJ/mol)

isomer: enthalpy above the lowest of these (kJ/mol)
C=C[C@@]1(CCO)C[C@@H](OCc2ccon2)C[C@@H]1NC(C)=O: 12.2
C=C[C@@]1(CCO)C[C@H](OCc2ccon2)C[C@@H]1NC(C)=O: 8.8
C=C[C@@]1(CCO)C[C@H](OCc2ccon2)C[C@H]1NC(C)=O: 1.2
C=C[C@@]1(CCO)C[C@@H](OCc2ccon2)C[C@H]1NC(C)=O: 0.0

C8H10O5 (±1 kJ/mol)

O=C(O)C[C@@H]1COC(=O)[C@@H]1[C@H]1CO1: 5.4
O=C(O)C[C@@H]1COC(=O)[C@@H]1[C@@H]1CO1: 2.7
O=C(O)C[C@@H]1COC(=O)[C@H]1[C@H]1CO1: 1.3
O=C(O)C[C@@H]1COC(=O)[C@H]1[C@@H]1CO1: 0.0

C8H14F2S (±0.9 kJ/mol)

CS[C@H]1CC[C@@H](C(F)F)CC1: 1.5
CS[C@H]1CC[C@H](C(F)F)CC1: 0.0

C6H10FO2P (±0.8 kJ/mol)

CP(C)/C(O)=C\C(=O)CF: 36.4
CP(C)/C(O)=C/C(=O)CF: 0.0

C7H11NO4 (±0.9 kJ/mol)

CC(C)CC(=O)/C=C(/O)[N+](=O)[O-]: 37.8
CC(C)CC(=O)/C=C(\O)[N+](=O)[O-]: 0.0

C13H11ClO (±3 kJ/mol)

C#C/C=C\[C@@H](OC=C)c1ccc(Cl)cc1: 283.1
O=C/C=C/C=C/C=C/c1ccc(Cl)cc1: 105.7
C/C(=C\c1ccco1)c1ccc(Cl)cc1: 62.1
ClCc1cccc(Oc2ccccc2)c1: 4.4
COc1ccc(-c2ccc(Cl)cc2)cc1: 0.0

C13H13F3N4O3S (±1.4 kJ/mol)

CS[C@@H]([C@H](C)c1ncc2c(OC(F)(F)F)cc(N)cc2n1)[N+](=O)[O-]: 1.8
CS[C@@H]([C@@H](C)c1ncc2c(OC(F)(F)F)cc(N)cc2n1)[N+](=O)[O-]: 0.0

C11H19NO (±1 kJ/mol)

CC(C)(C)[C@@H]1NC(=O)[C@@H]1C1CCC1: 19.0
CC(C)(C)[C@@H]1NC(=O)[C@H]1C1CCC1: 0.0